Conformers of CO[C@H]([C@@H](CO)B(O)O)[P@@](C)c1c(F)cccc1Cl (computed, isolated molecules, atoms numbered as in the SMILES, hydrogens last, from a machine-learned potential, ±0.1 kcal/mol):

conformer: shape | energy above the lowest (kcal/mol)
1: C1-O2-C3-C4 -86°; O2-C3-C4-C5 178°; C3-C4-C5-O6 -57°; C4-C5-O6-H27 -76°; C3-C4-B7-O8 -159°; hydrogen bond O9-H···O2 1.92 Å | 0.00
2: C1-O2-C3-C4 -147°; O2-C3-C4-C5 61°; C3-C4-C5-O6 56°; C4-C5-O6-H27 53°; C3-C4-B7-O8 117°; hydrogen bond O6-H···O9 2.11 Å | 2.76
3: C1-O2-C3-C4 -154°; O2-C3-C4-C5 53°; C3-C4-C5-O6 176°; C4-C5-O6-H27 178°; C3-C4-B7-O8 -55° | 4.68
4: C1-O2-C3-C4 -116°; O2-C3-C4-C5 -175°; C3-C4-C5-O6 -57°; C4-C5-O6-H27 -177°; C3-C4-B7-O8 -46° | 5.06
5: C1-O2-C3-C4 -152°; O2-C3-C4-C5 63°; C3-C4-C5-O6 170°; C4-C5-O6-H27 176°; C3-C4-B7-O8 131° | 7.82